# Computed proton affinities (isolated molecules, 298.15 K, machine-learned potential, ±0.5 kcal/mol)

## CP(C)C=C(O)CC1CO1

ion formed: atom | proton affinity (kcal/mol)
- C[PH+](C)C=C(O)CC1CO1: P | 238.5
- CP(C)C=C(O)CC1C[OH+]1: O | 207.1
- CP(C)C=C([OH2+])CC1CO1: O | 204.4

## CC(=O)NCC(N)Cc1ccccc1

- CC(=O)NCC([NH3+])Cc1ccccc1: N | 237.3

## CC(=O)Cc1ccc(Cl)cc1

- CC(=[OH+])Cc1ccc(Cl)cc1: O | 201.4

## C=CC(C=O)OC=Cc1ccc([N+](=O)[O-])cc1

- C=CC(C=[OH+])OC=Cc1ccc([N+](=O)[O-])cc1: O | 188.1
- C=CC(C=O)[OH+]C=Cc1ccc([N+](=O)[O-])cc1: O | 187.7

## O=C(CCCc1ccccc1)OO

- OOC(=[OH+])CCCc1ccccc1: O | 199.9

## CC(=O)CNC(N)=O

- CC(=O)CNC(N)=[OH+]: O | 218.6

## CC(=O)CCC=C=CC1CC1

- CC(=[OH+])CCC=C=CC1CC1: O | 206.4

## CC#CC(Br)CCOC(F)(F)F

- CC#CC(Br)CC[OH+]C(F)(F)F: O | 179.8

## COC(=O)c1cccnc1O

- COC(=O)c1ccc[nH+]c1O: N | 224.4
- COC(=[OH+])c1cccnc1O: O | 207.0
- C[OH+]C(=O)c1cccnc1O: O | 187.2

## N#CC(Cc1ccc(N)cc1)c1ccc(F)cc1

- N#CC(Cc1ccc([NH3+])cc1)c1ccc(F)cc1: N | 210.6
- [NH+]#CC(Cc1ccc(N)cc1)c1ccc(F)cc1: N | 197.4